**Calculated bond strengths (isolated molecules, 298.15 K, some bonds left out, machine-learned potential, ±1.9 kJ/mol)**

**Cc1nc(CN)n[nH]1**

bond	radicals formed	bond dissociation enthalpy (kJ/mol)
C-C	[CH3] + NCc1n[c][nH]n1	466.7
C-C	Cc1n[c]n[nH]1 + [CH2]N	435.1
C-N	[CH2]c1n[nH]c(C)n1 + [NH2]	319.6
C-H	[CH2]c1nc(CN)n[nH]1 + [H]	385.9
C-H	Cc1nc([CH]N)n[nH]1 + [H]	342.2
N-H	Cc1nc(C[NH])n[nH]1 + [H]	421.1
N-H	CC1=NC(CN)=N[N]1 + [H]	431.7

**NCCCCCCCl**

bond	radicals formed	bond dissociation enthalpy (kJ/mol)
C-N	[NH2] + [CH2]CCCCCCl	357.3
C-C	[CH2]N + [CH2]CCCCCl	341.8
C-C	[CH2]CN + [CH2]CCCCl	371.6
C-C	[CH2]CCN + [CH2]CCCl	372.4
C-C	[CH2]CCCN + [CH2]CCl	372.3
C-C	[CH2]CCCCN + [CH2]Cl	370.8
C-Cl	[CH2]CCCCCN + [Cl]	357.2
N-H	[NH]CCCCCCCl + [H]	417.8
C-H	N[CH]CCCCCCl + [H]	384.4
C-H	NC[CH]CCCCCl + [H]	415.3
C-H	NCC[CH]CCCCl + [H]	409.4
C-H	NCCC[CH]CCCl + [H]	412.1
C-H	NCCCC[CH]CCl + [H]	409.4
C-H	NCCCCC[CH]Cl + [H]	407.9

**CC(C)(C)C1COC(ON=O)C1**

bond	radicals formed	bond dissociation enthalpy (kJ/mol)
C-C	[CH3] + C[C](C)C1COC(ON=O)C1	363.3
C-C	C[C](C)C + O=NOC1C[CH]CO1	351.7
C-O	CC(C)(C)C1C[CH]OC1 + [O]N=O	262.9
N-O	CC(C)(C)C1COC([O])C1 + [N]=O	169.9
C-H	[CH2]C(C)(C)C1COC(ON=O)C1 + [H]	428.3
C-H	CC(C)(C)[C]1COC(ON=O)C1 + [H]	401.7
C-H	CC(C)(C)C1[CH]OC(ON=O)C1 + [H]	396.2
C-H	CC(C)(C)C1[CH]C(ON=O)OC1 + [H]	412.3